**Bond dissociation enthalpy by substituent (computed, gas phase, 298.15 K, ±2 kJ/mol)**

substituent                molecule                        product                               bond dissociation enthalpy (kJ/mol)
4-fluorophenyl             CC#CC(O)(O)Cc1ccc(F)cc1         CC#C[C](O)Cc1ccc(F)cc1 + [OH]         367.6
ethynyl                    C#CCC(O)(O)C#CC                 C#CC[C](O)C#CC + [OH]                 371.0
carboxy                    CC#CC(O)(O)CC(=O)O              CC#C[C](O)CC(=O)O + [OH]              368.3
H                          CC#CC(C)(O)O                    CC#C[C](C)O + [OH]                    360.7
4-(trifluoromethyl)phenyl  CC#CC(O)(O)Cc1ccc(C(F)(F)F)cc1  CC#C[C](O)Cc1ccc(C(F)(F)F)cc1 + [OH]  365.6
fluoromethyl               CC#CC(O)(O)CCF                  CC#C[C](O)CCF + [OH]                  366.6
methylthio                 CC#CC(O)(O)CSC                  CC#C[C](O)CSC + [OH]                  368.5